Calculated conformers (gas phase, atoms numbered as in the SMILES, hydrogens last, machine-learned potential, ±0.004 eV)

CCOC[P@](C)c1c[nH]nn1:

conformer	shape	ΔE (eV)
1	C1-C2-O3-C4 -179°; C2-O3-C4-P5 177°; O3-C4-P5-C6 -72°; C4-P5-C7-C8 -127°	0.000
2	C1-C2-O3-C4 178°; C2-O3-C4-P5 -80°; O3-C4-P5-C6 -73°; C4-P5-C7-C8 -130°	0.005
3	C1-C2-O3-C4 179°; C2-O3-C4-P5 -176°; O3-C4-P5-C6 175°; C4-P5-C7-C8 -122°	0.008
4	C1-C2-O3-C4 179°; C2-O3-C4-P5 172°; O3-C4-P5-C6 43°; C4-P5-C7-C8 114°	0.014
5	C1-C2-O3-C4 72°; C2-O3-C4-P5 172°; O3-C4-P5-C6 -72°; C4-P5-C7-C8 -126°	0.046

Nc1ncn(/C=N/O)n1:

conformer	shape	ΔE (eV)
1	H10-N1-C2-N3 158°; C4-N5-C6-N7 0°; C6-N7-O8-H14 -180°	0.000
2	H10-N1-C2-N3 160°; C4-N5-C6-N7 180°; C6-N7-O8-H14 180°	0.107

CS(=O)(=O)COC(=O)NCO:

conformer	shape	ΔE (eV)
1	C1-S2-C5-O6 101°; S2-C5-O6-C7 -79°; C5-O6-C7-O8 -16°; O6-C7-N9-C10 -26°; C7-N9-C10-O11 -72°; hydrogen bond O11-H···O4 2.04 Å	0.000
2	C1-S2-C5-O6 -65°; S2-C5-O6-C7 99°; C5-O6-C7-O8 0°; O6-C7-N9-C10 -171°; C7-N9-C10-O11 67°	0.053
3	C1-S2-C5-O6 110°; S2-C5-O6-C7 -73°; C5-O6-C7-O8 -6°; O6-C7-N9-C10 -170°; C7-N9-C10-O11 74°	0.069
4	C1-S2-C5-O6 -60°; S2-C5-O6-C7 -168°; C5-O6-C7-O8 -3°; O6-C7-N9-C10 -172°; C7-N9-C10-O11 66°	0.122

CSCOC(=O)c1cccc(N(C)C)c1:

conformer	shape	ΔE (eV)
1	C1-S2-C3-O4 68°; S2-C3-O4-C5 84°; C3-O4-C5-O6 5°; O4-C5-C7-C8 1°; C10-C11-N12-C13 18°	0.000
2	C1-S2-C3-O4 74°; S2-C3-O4-C5 -102°; C3-O4-C5-O6 -2°; O4-C5-C7-C8 -5°; C10-C11-N12-C13 -165°	0.004
3	C1-S2-C3-O4 73°; S2-C3-O4-C5 -102°; C3-O4-C5-O6 -3°; O4-C5-C7-C8 178°; C10-C11-N12-C13 164°	0.011
4	C1-S2-C3-O4 -70°; S2-C3-O4-C5 174°; C3-O4-C5-O6 1°; O4-C5-C7-C8 -3°; C10-C11-N12-C13 18°	0.029
5	C1-S2-C3-O4 69°; S2-C3-O4-C5 -177°; C3-O4-C5-O6 -1°; O4-C5-C7-C8 -178°; C10-C11-N12-C13 -18°	0.036